**Computed geometry (gas phase, Å, at the energy minimum)**

24
C10H9NO4
H -1.3720 3.5737 1.2855
C -2.1576 2.8195 1.2208
C -0.5442 1.2941 0.5472
H -1.6007 -2.0231 -2.5493
C 2.7619 -2.0959 -1.0454
C -1.2053 -0.4689 -1.1264
H 0.7234 -2.9142 -2.4813
H -3.0532 3.2750 0.8002
N 3.5682 -1.7676 0.0026
O -1.7932 1.7681 0.3493
C -0.8608 -1.5658 -1.9087
H 4.4431 -2.2573 0.0585
H -2.7578 3.1128 3.3235
C -2.4663 2.3203 2.6116
H 1.7670 0.1037 0.3755
O 3.1353 -2.8176 -1.9506
C 1.0480 -0.3965 -0.2581
H 3.1812 -1.4017 0.8513
O -2.4175 1.1644 2.9362
O 0.2327 1.7950 1.3202
C 1.3896 -1.4956 -1.0374
C 0.4309 -2.0719 -1.8712
H -2.2071 -0.0685 -1.1491
C -0.2459 0.1180 -0.3051
SMILES: NC(=O)c1cccc(C(=O)OCC=O)c1

16
C4H5F2NO4
O -2.9649 0.5727 1.7944
F 0.5433 0.3728 -2.9429
F 2.3753 1.4473 -2.4118
C -1.3602 -0.9199 1.0706
O -1.6692 -0.3433 3.2826
H 0.6279 1.7321 -1.4937
C 1.2272 0.9280 -1.9140
O 0.1343 0.9751 0.9989
H -2.0606 -1.0859 0.2586
H -1.0148 -1.8595 1.4893
C -0.1857 -0.1015 0.5858
O 0.4416 -0.7798 -0.3858
H 2.1616 -0.9215 -1.4335
H 2.1998 0.2959 -0.1215
C 1.6070 -0.1432 -0.9194
N -2.0625 -0.1692 2.1422
SMILES: O=C(C[N+](=O)[O-])OCC(F)F

17
C5H9BrO2
H 0.1111 2.2319 1.2585
C -1.1779 -0.1557 -0.5879
H -2.8346 0.4169 -1.3575
C 0.0909 -0.8294 -1.0452
H 0.7010 -1.5418 0.8962
H -0.1565 -1.8238 -1.4138
O -0.9093 1.1509 -0.0577
Br -0.7862 0.3913 2.6488
O -2.0194 0.0190 -1.6727
C 1.3070 0.5066 0.6670
H 0.4928 -0.2491 -1.8774
H 1.7993 1.1269 -0.0876
H -1.6611 -0.7276 0.2118
C -0.0076 1.1922 0.9780
H 1.9324 0.4971 1.5571
C 1.0860 -0.8915 0.1087
H 2.0319 -1.3140 -0.2263
SMILES: O[C@H]1CCC[C@H](Br)O1

26
C8H16BrN
C -1.7426 -1.0684 -1.0823
H 3.3214 0.4852 -1.2033
H -1.3498 0.1016 2.1400
H 1.1343 -0.4388 2.1802
C -1.0857 -0.2132 0.0008
H -1.3060 -0.8797 -2.0634
C 2.3855 0.5907 -0.6608
H -0.7924 1.5357 -1.2744
H 0.4287 -1.6782 0.2909
C -1.2866 1.2632 -0.3417
Br 3.6210 1.2835 1.7243
H 1.6679 -1.2345 -1.5637
H -2.8329 -0.3021 1.2793
H -2.8094 -0.8494 -1.1442
C 1.2598 -0.3103 -1.1613
H 0.8004 1.1144 1.3897
N 2.5406 0.1044 0.7146
C 0.4011 -0.6034 0.1003
C 1.1681 0.0939 1.2332
H -1.6388 -1.5598 1.6118
H -1.6280 -2.1304 -0.8593
H -0.9139 1.9195 0.4436
C -1.7639 -0.5106 1.3383
H -2.3508 1.4688 -0.4624
H 2.0795 1.6439 -0.6771
H 0.6923 0.1742 -1.9530
SMILES: CC(C)(C)[C@H]1CCN(Br)C1